# Computed vibrations (isolated molecules, harmonic)

## CC(=O)OCS(=O)(=O)NCF, C4H8FNO4S

Frequencies (harmonic, cm-1): 52, 66, 92, 98, 104, 140, 217, 253, 280, 307, 328, 399, 459, 484, 554, 594, 603, 644, 696, 766, 816, 863, 973, 997, 1023, 1074, 1104, 1113, 1179, 1202, 1274, 1291, 1303, 1356, 1413, 1414, 1424, 1471, 1480, 1487, 1490, 1516, 1801, 3069, 3098, 3112, 3147, 3180, 3187, 3187, 3545
Zero-point energy: 3.827 eV
Entropy at 298.15 K (vibrations below 60 cm^-1 counted as 60): 451.5 J/(mol K)
Rotational constants (GHz): 1.581, 0.722, 0.609

## c1ccc(C[C@H]2SSC[C@H]2OCc2ccc3cccnc3c2)cc1, C20H19NOS2

Frequencies (harmonic, cm-1): 18, 21, 36, 45, 63, 78, 80, 101, 122, 133, 189, 192, 211, 233, 284, 301, 341, 375, 393, 404, 414, 427, 434, 451, 479, 492, 507, 508, 534, 559, 584, 620, 628, 652, 681, 707, 714, 747, 760, 763, 781, 784, 804, 831, 852, 862, 883, 912, 921, 932, 939, 946, 969, 971, 979, 990, 1000, 1000, 1004, 1018, 1023, 1047, 1048, 1050, 1096, 1115, 1129, 1140, 1151, 1162, 1166, 1174, 1183, 1198, 1222, 1235, 1237, 1261, 1268, 1273, 1290, 1303, 1334, 1352, 1354, 1362, 1373, 1384, 1391, 1406, 1417, 1472, 1485, 1486, 1487, 1494, 1502, 1532, 1546, 1610, 1631, 1644, 1653, 1672, 3014, 3031, 3042, 3074, 3076, 3093, 3111, 3135, 3162, 3171, 3173, 3178, 3182, 3183, 3187, 3188, 3193, 3203, 3210
Zero-point energy: 9.399 eV
Entropy at 298.15 K (vibrations below 60 cm^-1 counted as 60): 619.6 J/(mol K)
Rotational constants (GHz): 0.284, 0.184, 0.131

## c1ccc(C[C@H]2SSC[C@@H]2OCc2ccc3cccnc3c2)cc1, C20H19NOS2

Frequencies (harmonic, cm-1): 13, 28, 36, 47, 59, 69, 89, 113, 132, 155, 187, 196, 231, 265, 270, 303, 329, 348, 390, 404, 408, 410, 440, 462, 481, 503, 521, 532, 540, 574, 581, 614, 622, 628, 665, 709, 733, 745, 757, 776, 781, 783, 802, 821, 847, 852, 861, 909, 916, 922, 929, 966, 969, 978, 986, 988, 996, 999, 1004, 1019, 1047, 1049, 1051, 1059, 1083, 1104, 1120, 1138, 1157, 1170, 1178, 1185, 1192, 1198, 1206, 1221, 1233, 1254, 1268, 1283, 1300, 1314, 1329, 1339, 1348, 1353, 1366, 1373, 1397, 1409, 1420, 1462, 1474, 1485, 1488, 1493, 1497, 1531, 1542, 1612, 1631, 1643, 1651, 1675, 3015, 3024, 3050, 3065, 3067, 3088, 3102, 3131, 3160, 3160, 3165, 3173, 3179, 3187, 3192, 3194, 3195, 3208, 3212
Zero-point energy: 9.397 eV
Entropy at 298.15 K (vibrations below 60 cm^-1 counted as 60): 617.2 J/(mol K)
Rotational constants (GHz): 0.367, 0.142, 0.117

## N#C[C@](O)(CCO)c1ccc(C(F)(F)F)cc1, C11H10F3NO2

Frequencies (harmonic, cm-1): 8, 31, 46, 59, 102, 129, 148, 185, 192, 230, 266, 280, 292, 338, 378, 401, 411, 430, 452, 478, 486, 536, 584, 592, 612, 625, 642, 667, 708, 756, 791, 851, 863, 883, 937, 956, 982, 997, 1002, 1038, 1092, 1104, 1120, 1135, 1146, 1178, 1206, 1208, 1228, 1244, 1277, 1316, 1339, 1343, 1359, 1374, 1437, 1450, 1464, 1474, 1531, 1559, 1632, 1670, 2279, 3036, 3058, 3084, 3116, 3180, 3208, 3212, 3230, 3691, 3862
Zero-point energy: 5.406 eV
Entropy at 298.15 K (vibrations below 60 cm^-1 counted as 60): 528.7 J/(mol K)
Rotational constants (GHz): 1.230, 0.198, 0.191